# Bonds broken and formed (computed, gas phase, 298.15 K, bond dissociation enthalpies in kcal/mol, from a machine-learned potential, ±0.6 kcal/mol)

CC(C)c1ccnc(C(=O)O)n1 + Cl (hydrogen chloride) -> CC(CCl)c1ccnc(C(=O)O)n1 + [H][H] (hydrogen): ΔH 15.2 kcal/mol
  broken: C-H in CC(C)c1ccnc(C(=O)O)n1 102.4, Cl-H in Cl (hydrogen chloride) 103.0
  formed: C-Cl in CC(CCl)c1ccnc(C(=O)O)n1 86.1, H-H in [H][H] (hydrogen) 104.1

CC(C)c1ccnc(C(C)(C)C)n1 + OO (hydrogen peroxide) -> CC(CO)c1ccnc(C(C)(C)C)n1 + O (water): ΔH -63.4 kcal/mol
  broken: C-H in CC(C)c1ccnc(C(C)(C)C)n1 102.3, O-O in OO (hydrogen peroxide) 50.1
  formed: C-O in CC(CO)c1ccnc(C(C)(C)C)n1 97.2, H-O in O (water) 118.6